**Bond dissociation enthalpy by substituent (calculated, gas phase, 298.15 K, from a machine-learned potential, ±3 kJ/mol)**

substituent: molecule | product | bond dissociation enthalpy (kJ/mol)
- mercapto: COC(=O)CC(=O)S | [CH2]C(=O)OC + O=[C]S | 312.6
- benzyl: COC(=O)CC(=O)Cc1ccccc1 | [CH2]C(=O)OC + O=[C]Cc1ccccc1 | 334.1
- H: COC(=O)CC=O | [CH2]C(=O)OC + [CH]=O | 325.3
- acetoxy: COC(=O)CC(=O)OC(C)=O | [CH2]C(=O)OC + CC(=O)O[C]=O | 354.9
- tert-butyl: COC(=O)CC(=O)C(C)(C)C | [CH2]C(=O)OC + CC(C)(C)[C]=O | 321.0
- isopropenyl: C=C(C)C(=O)CC(=O)OC | C=C(C)[C]=O + [CH2]C(=O)OC | 327.4
- hydroxymethyl: COC(=O)CC(=O)CO | [CH2]C(=O)OC + O=[C]CO | 338.5
- dimethylamino: COC(=O)CC(=O)N(C)C | [CH2]C(=O)OC + CN(C)[C]=O | 335.0
- chloro: COC(=O)CC(=O)Cl | [CH2]C(=O)OC + O=[C]Cl | 332.8
- phenyl: COC(=O)CC(=O)c1ccccc1 | [CH2]C(=O)OC + O=[C]c1ccccc1 | 329.3

- 4-chlorophenyl: Clc1ccc(-c2ncccc2C2CCC2)cc1 | Clc1ccc(-c2ncc[c]c2C2CCC2)cc1 + [H] | 465.3
- 4-pyridyl: c1cnc(-c2ccncc2)c(C2CCC2)c1 | [c]1ccnc(-c2ccncc2)c1C1CCC1 + [H] | 465.6
- 2-thienyl: c1csc(-c2ncccc2C2CCC2)c1 | [c]1ccnc(-c2cccs2)c1C1CCC1 + [H] | 465.9
- H: 3-cyclobutylpyridine (c1cncc(C2CCC2)c1) | [c]1ccncc1C1CCC1 + [H] | 465.9
- cyclobutyl: c1cnc(C2CCC2)c(C2CCC2)c1 | [c]1ccnc(C2CCC2)c1C1CCC1 + [H] | 463.9
- chloromethyl: ClCc1ncccc1C1CCC1 | ClCc1ncc[c]c1C1CCC1 + [H] | 467.9

- phenyl: COc1ccc2cc(-c3ccccc3)oc2c1 | COc1[c]cc2cc(-c3ccccc3)oc2c1 + [H] | 475.0
- carbamoyl: COc1ccc2cc(C(N)=O)oc2c1 | COc1[c]cc2cc(C(N)=O)oc2c1 + [H] | 475.6
- ethynyl: C#Cc1cc2ccc(OC)cc2o1 | C#Cc1cc2c[c]c(OC)cc2o1 + [H] | 476.0
- mercapto: COc1ccc2cc(S)oc2c1 | COc1[c]cc2cc(S)oc2c1 + [H] | 472.6
- trifluoromethyl: COc1ccc2cc(C(F)(F)F)oc2c1 | COc1[c]cc2cc(C(F)(F)F)oc2c1 + [H] | 476.9
- amino: COc1ccc2cc(N)oc2c1 | COc1[c]cc2cc(N)oc2c1 + [H] | 473.1
- methylsulfonyl: COc1ccc2cc(S(C)(=O)=O)oc2c1 | COc1[c]cc2cc(S(C)(=O)=O)oc2c1 + [H] | 477.0
- dimethylamino: COc1ccc2cc(N(C)C)oc2c1 | COc1[c]cc2cc(N(C)C)oc2c1 + [H] | 473.1
- bromo: COc1ccc2cc(Br)oc2c1 | COc1[c]cc2cc(Br)oc2c1 + [H] | 475.6
- vinyl: C=Cc1cc2ccc(OC)cc2o1 | C=Cc1cc2c[c]c(OC)cc2o1 + [H] | 475.1
- acetamido: COc1ccc2cc(NC(C)=O)oc2c1 | COc1[c]cc2cc(NC(C)=O)oc2c1 + [H] | 473.4
- isopropyl: COc1ccc2cc(C(C)C)oc2c1 | COc1[c]cc2cc(C(C)C)oc2c1 + [H] | 475.9